Distorted molecules: calculated positions (Å) and forces (eV/Å, ±0.009); atoms in the order of the SMILES, hydrogens last

CC(=O)Nc1cc(=O)c2ccccc2o1

Energy above the relaxed shape: 1.581 eV

atom x y z Fx Fy Fz
C1 2.613 -0.169 3.773 -3.136 -2.540 -0.442
C2 2.092 0.519 2.531 2.356 2.287 1.943
O3 2.488 1.654 2.314 -0.268 -0.220 -0.531
N4 1.159 -0.103 1.826 -0.576 -2.592 0.730
C5 0.559 0.252 0.674 0.194 0.886 -0.740
C6 0.729 1.362 -0.025 1.146 3.653 0.066
C7 -0.070 1.663 -1.243 1.657 -0.071 1.385
O8 0.049 2.713 -1.831 -0.204 0.878 -0.650
C9 -0.892 0.576 -1.659 -2.047 -2.962 -0.143
C10 -1.735 0.569 -2.877 5.140 6.422 3.493
C11 -2.462 -0.418 -3.173 -2.329 -5.971 -0.050
C12 -2.467 -1.689 -2.412 0.106 3.248 -1.282
C13 -1.731 -1.756 -1.297 1.454 -0.297 3.274
C14 -0.955 -0.581 -0.842 -0.685 -0.261 -2.465
O15 -0.223 -0.742 0.293 -1.389 -1.323 -0.573
H16 3.528 0.131 4.122 2.263 0.925 0.159
H17 2.566 -1.282 3.696 0.316 0.687 -0.112
H18 1.912 0.028 4.584 -0.194 0.256 -0.016
H19 0.957 -1.067 2.077 0.106 0.367 0.080
H20 1.425 2.210 0.409 -1.569 -2.057 -1.058
H21 -1.659 1.565 -3.377 -0.359 -1.199 -0.013
H22 -3.002 -0.358 -4.050 -1.378 -0.207 -1.609
H23 -3.127 -2.411 -2.780 -0.551 -1.322 -0.147
H24 -1.712 -2.662 -0.592 -0.052 1.417 -1.297

Bond to hydrogen, length, relaxed length, force on H away from its neighbour:
C1–H16 1.024 1.085 2.347
C1–H17 1.117 1.088 -0.690
C1–H18 1.090 1.089 0.159
N4–H19 1.016 1.005 -0.349
C6–H20 1.180 1.075 -2.793
C10–H21 1.117 1.081 -1.088
C11–H22 1.032 1.080 2.077
C12–H23 1.045 1.081 1.313
C13–H24 1.148 1.080 -1.915

C=C[C@@H](CCl)N/C=C\c1ccc(F)cc1

Energy above the relaxed shape: 0.273 eV

atom x y z Fx Fy Fz
C1 2.565 -2.739 -2.394 0.661 1.227 1.922
C2 2.473 -2.065 -1.195 -4.528 -3.146 -3.799
C3 1.087 -1.976 -0.529 1.047 0.270 0.172
C4 1.136 -2.836 0.722 -0.025 0.040 0.001
Cl5 -0.420 -2.782 1.608 -0.018 -0.003 0.012
N6 0.847 -0.597 -0.144 -0.149 0.042 0.093
C7 0.687 0.344 -1.151 0.005 0.004 -0.006
C8 -0.072 1.452 -1.105 0.004 -0.018 0.019
C9 -0.966 1.850 -0.006 -0.013 -0.001 0.001
C10 -1.808 0.943 0.647 -0.016 -0.006 0.014
C11 -2.645 1.346 1.681 0.018 0.021 -0.016
C12 -2.645 2.678 2.052 0.006 -0.013 -0.011
F13 -3.455 3.076 3.049 0.008 0.006 -0.002
C14 -1.847 3.615 1.420 -0.018 -0.007 0.014
C15 -1.015 3.191 0.393 0.013 0.031 -0.002
H16 1.723 -3.183 -2.909 -0.063 0.115 0.210
H17 3.537 -2.832 -2.855 0.007 -0.075 -0.153
H18 3.251 -1.644 -0.732 2.853 1.522 1.667
H19 0.294 -2.366 -1.180 0.253 -0.002 -0.121
H20 1.315 -3.874 0.461 0.004 -0.007 -0.001
H21 1.901 -2.481 1.407 -0.017 -0.006 -0.002
H22 0.184 -0.512 0.611 -0.013 0.027 -0.004
H23 1.311 0.168 -2.018 -0.009 -0.006 0.005
H24 0.031 2.147 -1.927 0.001 0.008 -0.011
H25 -1.839 -0.091 0.328 0.002 0.004 -0.003
H26 -3.298 0.648 2.184 -0.004 -0.004 0.001
H27 -1.882 4.648 1.733 -0.002 -0.013 -0.005
H28 -0.383 3.912 -0.108 -0.003 -0.011 0.005

Bond to hydrogen, length, relaxed length, force on H away from its neighbour:
C1–H16 1.082 1.082 -0.098
C1–H17 1.080 1.080 0.078
C2–H18 0.998 1.085 3.638
C3–H19 1.098 1.098 -0.110
C4–H20 1.085 1.085 0.008
C4–H21 1.086 1.086 -0.015
N6–H22 1.008 1.008 0.008
C7–H23 1.083 1.083 -0.008
C8–H24 1.081 1.081 0.014
C10–H25 1.083 1.083 -0.003
C11–H26 1.080 1.080 0.005
C14–H27 1.080 1.080 -0.014
C15–H28 1.082 1.082 -0.011

CC(=O)[C@@H](F)Cc1cccs1

Energy above the relaxed shape: 8.561 eV

atom x y z Fx Fy Fz
C1 0.093 2.317 0.301 3.707 7.556 -7.837
C2 0.895 1.627 -0.802 1.336 -3.464 15.081
O3 0.578 1.629 -1.821 -4.880 1.598 -18.470
C4 1.707 0.438 -0.333 -1.829 -3.801 -22.623
F5 2.124 0.685 0.643 7.790 3.509 25.467
C6 1.242 -1.049 -0.707 0.269 2.559 1.478
C7 -0.081 -1.136 0.098 5.777 -2.134 -0.357
C8 -1.266 -1.112 -0.421 -4.172 2.050 -6.078
C9 -2.383 -1.317 0.406 9.035 -0.936 4.194
C10 -1.666 -1.580 1.640 -8.486 -0.855 1.211
S11 -0.114 -1.648 1.778 4.317 0.744 -1.750
H12 0.783 2.943 0.717 1.198 1.352 2.640
H13 -0.588 3.018 -0.303 0.794 -1.009 0.924
H14 -0.431 1.689 0.711 -4.951 -6.437 5.293
H15 2.766 0.554 -0.943 -1.995 -0.498 -1.402
H16 2.087 -1.703 -0.390 -0.924 0.283 0.206
H17 1.318 -1.028 -1.817 -1.200 -0.313 0.783
H18 -1.360 -0.790 -1.565 0.186 -0.881 2.515
H19 -3.343 -1.267 0.384 -5.679 0.315 -0.772
H20 -2.161 -1.873 2.578 -0.294 0.365 -0.505

Bond to hydrogen, length, relaxed length, force on H away from its neighbour:
C1–H12 1.020 1.089 2.716
C1–H13 1.149 1.086 -1.572
C1–H14 0.915 1.091 9.626
C4–H15 1.228 1.090 -1.071
C6–H16 1.115 1.090 -0.808
C6–H17 1.113 1.089 -0.869
C8–H18 1.192 1.080 -2.666
C9–H19 0.962 1.079 5.704
C10–H20 1.100 1.077 -0.395